Calculated conformers of NN[C@@H]1[C@@H](C(F)F)CC[C@@]1(O)SCC1CC1 (isolated molecules, atoms numbered as in the SMILES, hydrogens last, from a machine-learned potential, ±0.004 eV)

conformer: shape, relative energy (eV)
- 1: H17-N1-N2-C3 -78°; N1-N2-C3-C4 -155°; C3-C4-C5-F6 66°; C9-C10-O11-H27 -149°; C9-C10-S12-C13 -71°, 0.000
- 2: H17-N1-N2-C3 179°; N1-N2-C3-C4 -154°; C3-C4-C5-F6 -60°; C9-C10-O11-H27 -147°; C9-C10-S12-C13 -71°, 0.065
- 3: H17-N1-N2-C3 -143°; N1-N2-C3-C4 85°; C3-C4-C5-F6 -62°; C9-C10-O11-H27 -148°; C9-C10-S12-C13 -68°, 0.074
- 4: H17-N1-N2-C3 100°; N1-N2-C3-C4 83°; C3-C4-C5-F6 -64°; C9-C10-O11-H27 -147°; C9-C10-S12-C13 -76°, 0.101
- 5: H17-N1-N2-C3 178°; N1-N2-C3-C4 -155°; C3-C4-C5-F6 -177°; C9-C10-O11-H27 -148°; C9-C10-S12-C13 65°, 0.118